Electron affinities of radicals (calculated, isolated molecules, 298.15 K, ±2 kJ/mol)

| radical | anion | electron affinity (kJ/mol) |
| --- | --- | --- |
| Cc1cnsc1C(F)(F)CC(=O)[C]1CCCCC1 | Cc1cnsc1C(F)(F)CC(=O)[C-]1CCCCC1 | 207.7 |
| C=CC(=O)[CH]C1CO1 | C=CC(=O)[CH-]C1CO1 | 215.9 |
| O=C(O)[C](CCBr)CC(F)(F)F | O=C(O)[C-](CCBr)CC(F)(F)F | 235.8 |
| Cc1cnsc1C(F)(F)[CH]C(=O)C1CCCCC1 | Cc1cnsc1C(F)(F)[CH-]C(=O)C1CCCCC1 | 274.6 |
| CC[C](C(=O)O)C(=O)c1cccnn1 | CC[C-](C(=O)O)C(=O)c1cccnn1 | 286.3 |
| CCC(C([O])=O)C(=O)c1cccnn1 | CCC(C(=O)[O-])C(=O)c1cccnn1 | 380.8 |
| [O]C(=O)C(CCBr)CC(F)(F)F | O=C([O-])C(CCBr)CC(F)(F)F | 393.6 |